Bonds broken and formed, calculated (gas phase, 298.15 K, bond dissociation enthalpies in kJ/mol, ±2 kJ/mol)

CS(=O)(=O)c1cccc(NC(=O)CCN)c1 + methane, C -> dimethyl sulfone, CS(C)(=O)=O + NCCC(=O)Nc1ccccc1; broken S-C in CS(=O)(=O)c1cccc(NC(=O)CCN)c1 350, C-H in methane, C 438; formed S-C in dimethyl sulfone, CS(C)(=O)=O 302, C-H in NCCC(=O)Nc1ccccc1 470; ΔH 788 - 772 = 16 kJ/mol

N#CCC1CCCC1=O + methane, C -> CC1CCC(CC#N)C1=O + hydrogen, [H][H]; broken C-H in N#CCC1CCCC1=O 382, C-H in methane, C 438; formed C-C in CC1CCC(CC#N)C1=O 341, H-H in hydrogen, [H][H] 435; ΔH 820 - 776 = 44 kJ/mol